Geometry, calculated (gas phase, Å, at the energy minimum)

30
C10H18OSi
H -1.93 1.55 -3.29
H 2.28 0.43 -1.20
C 1.59 0.03 2.73
H -2.27 -0.55 -2.08
H -2.48 0.31 1.65
C 2.45 0.61 -0.14
H -3.29 -1.37 0.19
H 2.47 1.69 0.01
H 0.84 -0.43 3.38
H -1.73 -2.16 0.06
C -0.85 1.53 -3.18
C 1.11 -2.03 0.52
O 0.24 2.53 -1.31
C -2.22 -1.19 0.11
H 0.44 -2.58 1.19
C -0.46 1.62 -1.72
H 2.55 -0.43 2.97
C -1.68 -0.34 1.28
H 2.10 -2.46 0.63
H -0.49 0.59 -3.60
H -0.41 2.37 -3.71
C -0.56 0.54 0.66
C -1.86 -0.37 -1.09
H 0.78 -2.20 -0.50
H -1.34 -0.95 2.12
H 1.65 1.09 2.98
H -0.55 1.55 1.09
Si 1.16 -0.20 0.93
H 3.44 0.22 0.11
C -0.97 0.59 -0.79

Structure: CC(=O)C1=CCC[C@H]1[Si](C)(C)C

30
C13H15NO
H 1.78 0.79 2.11
H 2.01 0.07 -3.50
C 0.85 0.26 -0.31
H 0.85 2.24 2.46
H -0.37 0.88 3.93
C 0.78 1.22 2.08
O -1.95 1.63 -1.24
H 0.30 2.24 0.21
C 1.09 -1.06 0.06
H 0.98 1.66 -1.92
H -3.67 -0.44 0.34
H 2.40 -3.43 -2.82
N 2.62 -2.46 -3.00
C 1.65 -1.97 -0.83
C 1.18 0.65 -1.61
C 1.75 -0.25 -2.50
C -1.25 0.91 0.88
H -4.26 0.77 -0.83
H 1.84 -2.99 -0.52
C -2.26 1.09 -0.19
C -0.22 0.43 2.94
H -4.11 1.17 0.90
H 0.83 -1.40 1.05
C -1.47 0.45 2.11
H -2.43 0.11 2.48
H 2.47 -2.24 -3.97
C 0.21 1.24 0.65
C -3.67 0.62 0.07
H 0.10 -0.60 3.12
C 1.99 -1.57 -2.12

Structure: CC(=O)C1=CCC[C@H]1c1ccc(N)cc1

22
C7H11BO3
H 0.76 3.96 1.25
H 1.34 2.01 -1.38
O 1.18 2.71 -0.74
O 0.27 3.14 1.38
H -0.76 0.80 2.45
C -1.39 -1.02 1.23
H -0.82 0.51 -1.69
H -2.37 -1.13 1.67
O 1.67 0.20 -1.89
H 2.51 -1.92 -0.86
H -0.76 -1.81 1.66
B 0.43 2.30 0.32
H -2.43 -0.81 -0.65
C -0.27 0.90 0.38
C -0.44 -0.03 -0.82
H -1.23 -2.09 -0.70
H 1.20 -1.96 0.35
C -0.78 0.33 1.48
H 0.94 -2.65 -1.24
C 1.44 -1.84 -0.70
C -1.43 -1.09 -0.31
C 0.95 -0.52 -1.21

Structure: CC(=O)[C@H]1CCC=C1B(O)O